Enthalpies of isomers (computed, gas phase, 298.15 K, from a machine-learned potential, ±1 kJ/mol)

C11H19N

isomer: ΔH relative to the lowest isomer listed (kJ/mol)
- C1C[C@@H]2CCC[C@]23NCC[C@H]3C1: 102
- C1C[C@@H]2CCC[C@@]23NCC[C@H]3C1: 0
- C1C[C@@H]2CCC[C@]23NCC[C@@H]3C1: 6
- C1C[C@@H]2CCC[C@@]23NCC[C@@H]3C1: 10

C12H12ClN

- N[C@H]1C=C[C@@H](c2ccc(Cl)cc2)C=C1: 1
- N[C@H]1C=C[C@H](c2ccc(Cl)cc2)C=C1: 0

C13H17N3O3

- O=C(CO)N[C@@H]1CCCC[C@H]1C(=O)c1ncccn1: 0
- O=C(CO)N[C@@H]1CCCC[C@@H]1C(=O)c1ncccn1: 2